# Deprotonation enthalpies (calculated, isolated molecules, 298.15 K, ±0.6 kcal/mol)

## CC(=O)NCC(=O)N(C)CS(C)(=O)=O

ion formed: atom, deprotonation enthalpy (kcal/mol)
CC(=O)[N-]CC(=O)N(C)CS(C)(=O)=O: N, 344.6
CC(=O)N[CH-]C(=O)N(C)CS(C)(=O)=O: C, 348.8
CC(=O)NCC(=O)N(C)[CH-]S(C)(=O)=O: C, 351.5
[CH2-]S(=O)(=O)CN(C)C(=O)CNC(C)=O: C, 354.2
[CH2-]C(=O)NCC(=O)N(C)CS(C)(=O)=O: C, 360.2

## CC(=O)NCC(=O)N(C)C[N+](=O)[O-]

CC(=O)NCC(=O)N(C)[CH-][N+](=O)[O-]: C, 339.7
CC(=O)[N-]CC(=O)N(C)C[N+](=O)[O-]: N, 344.1
CC(=O)N[CH-]C(=O)N(C)C[N+](=O)[O-]: C, 350.3
[CH2-]C(=O)NCC(=O)N(C)C[N+](=O)[O-]: C, 361.5

## CC(=O)NCN(C)C(=O)CBr

CC(=O)[N-]CN(C)C(=O)CBr: N, 345.8
CC(=O)NCN(C)C(=O)[CH-]Br: C, 356.4
[CH2-]C(=O)NCN(C)C(=O)CBr: C, 364.1